**Bond dissociation enthalpies of OCC(CO)c1ccncc1 (calculated, isolated molecules, 298.15 K, from a machine-learned potential, ±0.5 kcal/mol)**

bond	radicals formed	bond dissociation enthalpy (kcal/mol)
C-C	[CH2]O + OC[CH]c1ccncc1	77.0
C-H	OC[C](CO)c1ccncc1 + hydrogen atom, [H]	90.4
C-O	hydroxyl radical, [OH] + [CH2]C(CO)c1ccncc1	94.5
C-H	O[CH]C(CO)c1ccncc1 + hydrogen atom, [H]	94.6
C-C	OC[CH]CO + [c]1ccncc1	102.6
O-H	[O]CC(CO)c1ccncc1 + hydrogen atom, [H]	105.9
C-H	OCC(CO)c1c[c]ncc1 + hydrogen atom, [H]	107.3
C-H	OCC(CO)c1[c]cncc1 + hydrogen atom, [H]	112.5